## Bond lengths and angles of COC(=O)NCc1cc([N+](=O)[O-])n[nH]1 (computed, gas phase, atoms numbered as in the SMILES, hydrogens last)

| bond | length (Å) |
| --- | --- |
| C1-O2 | 1.433 |
| O2-C3 | 1.338 |
| C3=O4 | 1.217 |
| C3-N5 | 1.352 |
| N5-C6 | 1.450 |
| C6-C7 | 1.495 |
| C7:C8 | 1.378 |
| C8:C9 | 1.403 |
| C9-N10 | 1.446 |
| N10=O11 | 1.227 |
| N10-O12 | 1.217 |
| C9:N13 | 1.322 |
| N13:N14 | 1.333 |
| N14:C7 | 1.358 |

| angle | value (degrees) |
| --- | --- |
| C1-O2-C3 | 114.3 |
| O2-C3-O4 | 124.5 |
| O2-C3-N5 | 111.3 |
| O4-C3-N5 | 124.2 |
| C3-N5-C6 | 119.9 |
| N5-C6-C7 | 114.1 |
| C6-C7-C8 | 131.8 |
| C6-C7-N14 | 121.9 |
| C8-C7-N14 | 106.3 |
| C7-C8-C9 | 103.2 |
| C8-C9-N10 | 125.9 |
| C8-C9-N13 | 113.8 |
| N10-C9-N13 | 120.4 |
| C9-N10-O11 | 115.6 |